**Tautomers (computed, gas phase, 298.15 K, from a machine-learned potential, ±2 kJ/mol)**

tautomer A,tautomer B,ΔH (A to B) (kJ/mol),ΔG (A to B) (kJ/mol)
Cc1ccc(C=C(O)CO)cc1,Cc1ccc(CC(=O)CO)cc1,-36.8,-38.2
Cc1ccc(CC(O)C=O)cc1,Cc1ccc(CC(=O)CO)cc1,-15.3,-16.3
Cc1ccc(CC(O)=CO)cc1,Cc1ccc(CC(=O)CO)cc1,-37.6,-38.1
C=C(O)CC(=O)CCC=O,CC(=O)CC(=O)CCC=O,-46.6,-51.8
C=C(O)CC(=O)CC=CO,CC(=O)CC(=O)CCC=O,-85.0,-88.5
C=C(O)C=C(O)CCC=O,CC(=O)CC(=O)CCC=O,-71.4,-77.0
C=C(O)CC(O)=CCC=O,CC(=O)CC(=O)CCC=O,-90.0,-95.8
CCc1cccc(NC(O)=CC(C)C)c1,CCc1cccc(NC(=O)CC(C)C)c1,-103.9,-104.1
CCc1cccc(N=C(O)CC(C)C)c1,CCc1cccc(NC(=O)CC(C)C)c1,-45.9,-45.5
CC(C=C(N)O)CC(F)(F)F,CC(CC(N)=O)CC(F)(F)F,-95.8,-95.0
CC(CC(=N)O)CC(F)(F)F,CC(CC(N)=O)CC(F)(F)F,-49.9,-49.8